Proton affinities of C=CCOC(=O)C(N)C#N (calculated, isolated molecules, 298.15 K, ±0.5 kcal/mol)

ion formed,atom,proton affinity (kcal/mol)
C=CCOC(=O)C([NH3+])C#N,N,204.8
C=CCOC(=[OH+])C(N)C#N,O,198.5
C=CCOC(=O)C(N)C#[NH+],N,190.4